Computed enthalpies of isomers (isolated molecules, 298.15 K, from a machine-learned potential, ±0.3 kcal/mol)

C7H12O3:

| isomer | enthalpy above the lowest of these (kcal/mol) |
| --- | --- |
| COC(=O)[C@H]1CC[C@@H](O)C1 | 0.0 |
| CCCC(=O)CC(=O)OC | 2.3 |
| O=C(O)CC[C@H](O)C1CC1 | 11.8 |
| CC(=O)O[C@H](O)CC1CC1 | 12.0 |
| CC/C=C/C(=O)OCCO | 14.3 |
| C#CC[C@H](O)[C@@H](O)COC | 60.0 |

C13H13NO2:

| isomer | enthalpy above the lowest of these (kcal/mol) |
| --- | --- |
| CCO/C(=C\c1ccccc1)c1ccon1 | 0.0 |
| CCO/C(=C/c1ccccc1)c1ccon1 | 1.0 |

C5H9FO3:

| isomer | enthalpy above the lowest of these (kcal/mol) |
| --- | --- |
| CC[C@H](O)C(=O)OCF | 0.0 |
| CO[C@]1(F)CCC1(O)O | 21.6 |
| CO[C@H]1OCOC[C@@H]1F | 28.3 |

C11H15NS:

| isomer | enthalpy above the lowest of these (kcal/mol) |
| --- | --- |
| CS[C@H]1CC[C@@H]1c1ccc(N)cc1 | 0.0 |
| CS[C@H]1CC[C@H]1c1ccc(N)cc1 | 0.9 |